Isomers (calculated, isolated molecules, 298.15 K)

C2H5NOS (±0.2 kcal/mol)

isomer,enthalpy above the lowest of these (kcal/mol)
NCC(=O)S,0.0
NCC(O)=S,4.4
C/C(S)=N/O,31.4

C14H18O2 (±0.3 kcal/mol)

isomer,enthalpy above the lowest of these (kcal/mol)
Cc1ccc(/C(O)=C/C(=O)CC(C)C)cc1,0.0
Cc1ccc(/C(O)=C\C(=O)CC(C)C)cc1,13.5

C11H16O3 (±0.2 kcal/mol)

isomer,enthalpy above the lowest of these (kcal/mol)
C=C[C@@H](OC/C=C/C(=O)OC)C1CC1,0.0
C=C[C@@H](OC/C=C\C(=O)OC)C1CC1,1.5

C10H17NO (±0.2 kcal/mol)

isomer,enthalpy above the lowest of these (kcal/mol)
C1C[C@@H]2CC[C@H]3OCNC[C@@]23C1,0.0
C1C[C@@H]2CC[C@@H]3OCNC[C@@]23C1,1.6
C1C[C@@H]2CC[C@@H]3OCNC[C@]23C1,10.2
C1C[C@@H]2CC[C@H]3OCNC[C@]23C1,35.5

C6H7NO3 (±0.2 kcal/mol)

isomer,enthalpy above the lowest of these (kcal/mol)
N#C[C@@H]1COC(=O)[C@H]1CO,0.0
N#C[C@@H]1COC(=O)[C@@H]1CO,1.9

C8H11F3N2OS (±0.7 kcal/mol)

isomer,enthalpy above the lowest of these (kcal/mol)
CNc1nc(C(C)C)c(OC(F)(F)F)s1,0.0
CN(C)[C@@H](N)c1ccc(OC(F)(F)F)s1,16.3